A relaxed molecule, calculated positions (Å). Atoms in no particular order

atom x y z
C1 0.041 0.027 3.566
H2 -1.744 -0.356 -1.346
H3 1.081 -0.042 1.199
H4 -1.333 -0.524 -3.776
H5 -2.493 0.523 4.317
C6 0.165 -0.043 0.621
C7 -1.147 0.212 2.713
C8 0.337 0.800 4.612
O9 0.040 -0.589 -5.724
H10 2.476 -0.027 -0.670
C11 0.788 -0.369 -3.557
H12 1.206 0.604 5.222
H13 2.872 -0.208 -3.118
O14 2.176 -0.441 -5.393
H15 -1.933 0.129 0.703
C16 -2.355 0.468 3.247
C17 -0.731 -0.310 -1.717
H18 0.702 -0.793 3.309
N19 1.019 -0.475 -5.000
C20 1.640 -0.134 -1.346
C21 -1.008 0.090 1.265
H22 -3.221 0.615 2.615
H23 -0.280 1.650 4.873
C24 -0.516 -0.410 -3.081
C25 1.875 -0.233 -2.710
C26 0.341 -0.163 -0.826

Bonds of each atom but hydrogen, with their lengths:
C1: C7 1.474, C8 1.334, H18 1.084
C6: H3 1.083, C21 1.345, C26 1.463
C7: C1 1.474, C16 1.345, C21 1.460
C8: C1 1.334, H12 1.080, H23 1.082
O9: N19 1.223
C11: N19 1.465, C24 1.389, C25 1.385
O14: N19 1.222
C16: H5 1.080, C7 1.345, H22 1.082
C17: H2 1.080, C24 1.384, C26 1.402
N19: O9 1.223, C11 1.465, O14 1.222
C20: H10 1.080, C25 1.388, C26 1.400
C21: C6 1.345, C7 1.460, H15 1.083
C24: H4 1.079, C11 1.389, C17 1.384
C25: C11 1.385, H13 1.078, C20 1.388
C26: C6 1.463, C17 1.402, C20 1.400

Double bonds: C1=C8, C6=C21, C7=C16, O9=N19
Aromatic bonds: C11:C24, C11:C25, C17:C24, C17:C26, C20:C25, C20:C26

C21=C6 E: C7 and C26 on opposite sides

SMILES: C=CC(=C)/C=C/c1ccc([N+](=O)[O-])cc1

Atoms in the order of the SMILES: C8, C1, C7, C16, C21, C6, C26, C17, C24, C11, N19, O9, O14, C25, C20